## Computed conformers of CC1=C[C@@H]1N (gas phase, atoms numbered as in the SMILES, hydrogens last, ±0.4 kJ/mol)

conformer: shape, ΔE (kJ/mol)
- 1: C3-C4-N5-H11 -22°, 0.00
- 2: C3-C4-N5-H11 -154°, 0.59